## Isomers, computed (isolated molecules, 298.15 K)

### C10H13NO (±0.9 kJ/mol)

isomer                          ΔH relative to the lowest isomer listed (kJ/mol)
N#CC[C@@H]1CC[C@H](C2CC2)C1=O   0.2
N#CC[C@@H]1CC[C@@H](C2CC2)C1=O  0.0

### C11H11ClO4S (±1.1 kJ/mol)

isomer                                     ΔH relative to the lowest isomer listed (kJ/mol)
CS(=O)(=O)C(=O)/C=C\[C@@H](O)c1ccc(Cl)cc1  8.4
CS(=O)(=O)C(=O)/C=C/[C@@H](O)c1ccc(Cl)cc1  0.0

### C10H10F3NSi (±3 kJ/mol)

isomer                                ΔH relative to the lowest isomer listed (kJ/mol)
FC(F)(F)c1ccc(/N=C/C=C/[SiH3])cc1     97.4
N#C[C@@H]([SiH3])Cc1ccc(C(F)(F)F)cc1  24.8
N#CCC[SiH2]c1ccc(C(F)(F)F)cc1         0.0